Acidities (calculated, isolated molecules, 298.15 K, from a machine-learned potential, ±2 kJ/mol)

**CC(=O)OC(C)(O)C#N**

ion formed: atom, deprotonation enthalpy (kJ/mol)
- [CH2-]C(=O)OC(C)(O)C#N: C, 1471

**C[Si](C)(C)C1CC1=O**

- C[Si](C)(C)[C-]1CC1=O: C, 1496
- C[Si](C)(C)C1[CH-]C1=O: C, 1533